Bond dissociation enthalpies of CC(=O)CC(=N)OCOC(C)=O (computed, gas phase, 298.15 K, ±2 kJ/mol)

bond  radicals formed                  bond dissociation enthalpy (kJ/mol)
C-H   CC(=O)CC(=N)O[CH]OC(C)=O + [H]   422
N-H   CC(=O)CC(=[N])OCOC(C)=O + [H]    418
C-H   [CH2]C(=O)OCOC(=N)CC(C)=O + [H]  412
C-O   CC(=O)CC(=N)OC[O] + C[C]=O       404
C-H   [CH2]C(=O)CC(=N)OCOC(C)=O + [H]  401
C-O   CC(=O)C[C]=N + CC(=O)OC[O]       397
C-C   CC(=O)CC(=N)OCO[C]=O + [CH3]     396
C-O   [CH2]OC(=N)CC(C)=O + CC([O])=O   377
C-H   CC(=O)[CH]C(=N)OCOC(C)=O + [H]   375
C-C   [CH2]C(C)=O + CC(=O)OCO[C]=N     372
C-C   [CH3] + CC(=O)OCOC(=N)C[C]=O     363
C-O   CC(=O)CC(=N)[O] + [CH2]OC(C)=O   341
C-C   C[C]=O + [CH2]C(=N)OCOC(C)=O     323